Computed conformers (isolated molecules, atoms numbered as in the SMILES, hydrogens last, from a machine-learned potential, ±0.1 kcal/mol):

FC1CCN(Cc2ccccc2)CC1:

conformer	shape	energy above the lowest (kcal/mol)
1	C4-N5-C6-C7 68°; N5-C6-C7-C8 56°; F1 on C2 axial; C6 on N5 equatorial	0.00
2	C4-N5-C6-C7 64°; N5-C6-C7-C8 -89°; F1 on C2 equatorial; C6 on N5 equatorial	1.24
3	C4-N5-C6-C7 -66°; N5-C6-C7-C8 124°	6.36
4	C4-N5-C6-C7 -173°; N5-C6-C7-C8 -121°	6.58
5	C4-N5-C6-C7 -68°; N5-C6-C7-C8 133°	6.97

S/C(=C/c1cccc2cnccc12)c1cccc2ccccc12:

conformer	shape	energy above the lowest (kcal/mol)
1	H24-S1-C2-C3 151°; C2-C3-C4-C5 -47°; S1-C2-C14-C15 -55°	0.00
2	H24-S1-C2-C3 158°; C2-C3-C4-C5 -45°; S1-C2-C14-C15 109°	0.46
3	H24-S1-C2-C3 -157°; C2-C3-C4-C5 46°; S1-C2-C14-C15 -108°	0.46
4	H24-S1-C2-C3 7°; C2-C3-C4-C5 49°; S1-C2-C14-C15 60°	0.61
5	H24-S1-C2-C3 159°; C2-C3-C4-C5 124°; S1-C2-C14-C15 117°	1.38

O=C(c1cc2cnccc2nn1)[C@H]1CS[C@H]2NCS[C@H]2C1:

conformer	shape	energy above the lowest (kcal/mol)
1	O1-C2-C3-C4 -3°; O1-C2-C13-C14 -19°; C2 on C13 equatorial; N17 on C16 axial; S19 on C20 equatorial	0.00
2	O1-C2-C3-C4 0°; O1-C2-C13-C14 -101°; C2 on C13 equatorial; N17 on C16 axial; S19 on C20 equatorial	0.67
3	O1-C2-C3-C4 3°; O1-C2-C13-C14 118°; C2 on C13 equatorial; N17 on C16 axial; S19 on C20 equatorial	1.83
4	O1-C2-C3-C4 -10°; O1-C2-C13-C14 -12°	1.92
5	O1-C2-C3-C4 3°; O1-C2-C13-C14 -108°	2.18